Calculated reaction thermochemistry (gas phase, 298.15 K, machine-learned potential, ±3 kJ/mol)

| reaction | type | reaction enthalpy (kJ/mol) |
| --- | --- | --- |
| CSc1cc[nH]c(=O)c1 + O[N+](=O)[O-] -> CSc1cc[nH]c(=O)c1[N+](=O)[O-] + O | nitration of the aromatic ring with nitric acid | -95.4 |
| CSc1cc[nH]c(=O)c1 + ClCl -> CSc1cc(Cl)[nH]c(=O)c1 + Cl | chlorination of the aromatic ring | -115.7 |
| CSc1cc[nH]c(=O)c1 + ClCl -> CSc1cc(=O)[nH]cc1Cl + Cl | chlorination of the aromatic ring | -109.5 |
| CSc1cc[nH]c(=O)c1 + OO -> CS(=O)c1cc[nH]c(=O)c1 + O | oxidation of the sulfur atom with hydrogen peroxide | -215.4 |
| CSc1cc[nH]c(=O)c1 + ClCl -> O=c1cc(SCCl)cc[nH]1 + Cl | chlorination of a saturated carbon | -113.1 |
| CSc1cc[nH]c(=O)c1 + O[N+](=O)[O-] -> CSc1cc(=O)[nH]cc1[N+](=O)[O-] + O | nitration of the aromatic ring with nitric acid | -102.9 |